Torsional energies (calculated, isolated molecules, the rest relaxed at each angle, atoms numbered as in the SMILES, hydrogens last, from a machine-learned potential, ±0.004 eV):

C=C/C=C(/F)C=O

C3-C4-C6-O7 angle (degrees)  relative energy (eV)
-120                         0.274
-60                          0.190
0                            0.000
60                           0.190
120                          0.274
180                          0.036

CC(C)[C@@H]1C=C1CC#N

C1-C2-C4-C5 angle (degrees)  relative energy (eV)
-120                         0.048
-60                          0.032
0                            0.059
60                           0.037
120                          0.055
180                          0.042

CSC(C)=S

C1-S2-C3-C4 angle (degrees)  relative energy (eV)
-120                         0.413
-60                          0.446
0                            0.183
60                           0.446
120                          0.413
180                          0.000